**Conformers, calculated (isolated molecules, atoms numbered as in the SMILES, hydrogens last, from a machine-learned potential, ±0.1 kcal/mol)**

**C1CC[C@H]2CCS[C@@H]2CSC1**

conformer: shape, energy above the lowest (kcal/mol)
- 1: differs in other angles, 0.00
- 2: differs in other angles, 1.46
- 3: differs in other angles, 2.71
- 4: differs in other angles, 2.87
- 5: differs in other angles, 3.77

**C1CC[C@H]2CCSCC[C@@H]2C1**

- 1: C5 on C4 equatorial; C9 on C10 equatorial, 0.00
- 2: C5 on C4 equatorial; C9 on C10 equatorial, 0.77
- 3: C5 on C4 equatorial; C9 on C10 equatorial, 1.71
- 4: differs in other angles, 2.97